One bond to hydrogen stretched or pressed: calculated positions (Å) and forces (eV/Å, ±0.009); atoms in the order of the SMILES, hydrogens last

molecule                           bond     relaxed length (Å)  length (Å)  force on H, away from its neighbour (eV/Å)  energy above the relaxed shape (eV)
C[S@@](=O)[C@@H]1CC[C@H]1C(C)(C)C  C10–H24  1.089               1.307       -3.930                                      0.523
COc1ccc(COC(=N)Cc2cccs2)cc1        C7–H24   1.087               1.304       -4.005                                      0.534

## C[S@@](=O)[C@@H]1CC[C@H]1C(C)(C)C

atom x y z Fx Fy Fz
C1 -3.092 -0.423 2.033 -0.004 -0.006 0.016
S2 -1.710 0.668 1.679 0.017 0.003 0.026
O3 -0.891 0.727 2.918 -0.014 0.004 -0.029
C4 -0.860 -0.462 0.559 0.015 -0.007 0.016
C5 -0.337 -1.782 1.160 -0.014 -0.014 0.013
C6 0.969 -1.572 0.365 0.036 -0.024 0.016
C7 0.601 -0.077 0.224 -0.005 -0.009 0.004
C8 0.943 0.707 -1.041 0.131 -0.236 -0.003
C9 2.466 0.754 -1.166 -0.011 -0.007 0.008
C10 0.359 0.069 -2.300 1.090 -3.053 -0.375
C11 0.398 2.128 -0.903 -0.035 -0.011 -0.091
H12 -3.719 0.080 2.764 0.005 0.002 -0.007
H13 -3.654 -0.604 1.118 -0.006 -0.001 -0.006
H14 -2.705 -1.352 2.448 -0.004 0.005 -0.002
H15 -1.489 -0.596 -0.322 -0.013 -0.007 -0.011
H16 -0.915 -2.684 0.966 0.009 0.015 0.003
H17 -0.176 -1.662 2.231 -0.004 0.000 -0.013
H18 1.904 -1.806 0.869 -0.013 0.005 0.004
H19 0.937 -2.090 -0.592 -0.003 0.014 0.026
H20 1.003 0.458 1.090 0.002 0.004 0.002
H21 2.914 1.214 -0.285 -0.005 0.015 0.010
H22 2.880 -0.250 -1.272 -0.013 0.001 -0.003
H23 2.761 1.335 -2.040 0.008 0.008 -0.013
H24 0.781 -1.157 -2.465 -1.286 3.689 0.434
H25 -0.732 0.056 -2.277 0.051 -0.194 -0.017
H26 0.659 0.643 -3.177 0.077 -0.190 -0.027
H27 0.811 2.620 -0.022 0.008 -0.022 0.005
H28 0.656 2.724 -1.780 0.000 0.010 0.005
H29 -0.689 2.126 -0.807 -0.021 0.007 0.006

## COc1ccc(COC(=N)Cc2cccs2)cc1

atom x y z Fx Fy Fz
C1 -4.052 -3.667 0.405 0.024 0.017 0.005
O2 -2.847 -3.981 -0.265 -0.006 0.000 0.004
C3 -1.745 -3.266 0.084 0.008 -0.005 -0.006
C4 -0.567 -3.603 -0.587 -0.008 0.041 0.038
C5 0.606 -2.932 -0.294 0.037 -0.027 -0.046
C6 0.637 -1.913 0.662 -0.007 0.149 0.191
C7 1.917 -1.189 0.947 -0.034 1.619 2.991
O8 2.203 -0.198 -0.063 -0.046 -0.141 0.328
C9 1.623 1.006 0.095 -0.012 0.064 -0.027
N10 0.917 1.295 1.105 -0.046 0.040 -0.002
C11 1.978 1.880 -1.089 -0.023 -0.004 -0.002
C12 1.354 3.235 -1.064 0.005 0.002 0.006
C13 1.902 4.404 -0.611 0.014 -0.007 -0.006
C14 1.016 5.511 -0.709 -0.027 -0.024 -0.002
C15 -0.195 5.160 -1.232 0.007 -0.024 0.006
S16 -0.260 3.490 -1.603 0.013 0.022 -0.002
C17 -0.541 -1.587 1.320 -0.084 -0.008 0.000
C18 -1.733 -2.256 1.042 0.039 0.007 -0.015
H19 -4.801 -4.341 0.005 -0.016 -0.013 -0.010
H20 -3.958 -3.824 1.481 -0.004 -0.001 -0.002
H21 -4.352 -2.635 0.215 0.003 -0.005 0.003
H22 -0.598 -4.392 -1.324 0.006 -0.011 -0.006
H23 1.516 -3.200 -0.817 -0.006 0.002 0.006
H24 1.886 -0.608 2.114 0.107 -1.797 -3.578
H25 2.764 -1.868 0.891 0.035 0.067 0.129
H26 0.593 2.255 1.030 0.004 0.022 -0.009
H27 3.064 1.981 -1.111 0.022 0.000 0.003
H28 1.705 1.333 -1.992 -0.004 -0.001 -0.004
H29 2.910 4.464 -0.227 -0.008 0.000 -0.004
H30 1.265 6.516 -0.410 0.007 0.017 0.005
H31 -1.048 5.790 -1.419 -0.006 0.008 -0.002
H32 -0.535 -0.786 2.045 0.021 -0.011 -0.004
H33 -2.631 -1.977 1.570 -0.015 0.001 0.011